Computed proton affinities of CC(Br)CC#N (gas phase, 298.15 K, ±0.018 eV)

ion formed: atom, proton affinity (eV)
- CC(Br)CC#[NH+]: N, 8.157